Geometry (calculated, isolated molecules, Å, at the energy minimum)

**NS(=O)(=O)[C@@]12CCCN[C@@H]1SCCC2, C8H16N2O2S2**

30
C8H16N2O2S2
N -1.33 1.89 -2.07
S -0.06 0.88 -2.14
O 1.11 1.70 -2.25
O -0.39 -0.08 -3.14
C 0.13 -0.05 -0.58
C 1.22 -1.09 -0.94
C 1.79 -1.81 0.28
C 2.26 -0.80 1.31
N 1.12 0.05 1.66
C 0.68 0.87 0.53
S -0.53 2.07 1.15
C -1.81 0.89 1.64
C -2.28 0.04 0.46
C -1.16 -0.78 -0.18
H -2.21 1.41 -2.20
H -1.32 2.49 -1.25
H 0.80 -1.79 -1.66
H 2.04 -0.56 -1.45
H 1.04 -2.46 0.73
H 2.62 -2.43 -0.04
H 3.09 -0.22 0.90
H 2.60 -1.30 2.21
H 1.37 0.68 2.41
H 1.48 1.48 0.10
H -2.63 1.48 2.04
H -1.41 0.26 2.43
H -2.77 0.69 -0.26
H -3.04 -0.66 0.82
H -0.87 -1.55 0.53
H -1.54 -1.30 -1.06

Rotational constants (GHz): 0.722, 0.610, 0.459

**NS(=O)(=O)[C@@]12CCCN[C@H]1SCCC2, C8H16N2O2S2**

30
C8H16N2O2S2
N -0.17 -1.16 -2.43
S 1.01 -0.27 -1.74
O 2.13 -1.16 -1.59
O 1.15 0.92 -2.52
C 0.47 0.27 -0.05
C 0.24 1.80 -0.07
C -1.03 2.21 -0.82
C -2.23 1.45 -0.30
N -1.97 0.01 -0.39
C -0.84 -0.37 0.44
S -0.78 -2.17 0.61
C 0.53 -2.18 1.85
C 1.80 -1.51 1.34
C 1.60 -0.04 0.96
H -0.21 -2.07 -1.99
H -1.07 -0.69 -2.32
H 1.11 2.29 -0.49
H 0.15 2.11 0.97
H -0.91 2.02 -1.89
H -1.19 3.28 -0.69
H -2.43 1.74 0.74
H -3.12 1.67 -0.88
H -2.78 -0.51 -0.08
H -0.96 0.02 1.47
H 0.15 -1.69 2.75
H 0.71 -3.23 2.08
H 2.18 -2.07 0.49
H 2.55 -1.55 2.13
H 1.36 0.52 1.86
H 2.53 0.36 0.57

Rotational constants (GHz): 0.737, 0.619, 0.488

**N#Cc1cc2ccc(O)cc2o1, C9H5NO2**

17
C9H5NO2
N -4.11 -1.57 -2.25
C -3.17 -1.26 -1.66
C -2.01 -0.90 -0.92
C -1.52 -1.38 0.25
C -0.33 -0.63 0.50
C 0.65 -0.61 1.51
C 1.69 0.29 1.40
C 1.78 1.17 0.30
O 2.84 2.01 0.30
C 0.83 1.17 -0.71
C -0.21 0.26 -0.57
O -1.23 0.10 -1.45
H -1.96 -2.16 0.84
H 0.60 -1.28 2.35
H 2.47 0.35 2.15
H 2.81 2.57 -0.49
H 0.88 1.84 -1.55

Rotational constants (GHz): 3.255, 0.534, 0.459